Isomers, calculated (isolated molecules, 298.15 K, ±1 kJ/mol):

C6H9BrO2

| isomer | ΔH relative to the lowest isomer listed (kJ/mol) |
| --- | --- |
| COC/C=C\C(=O)CBr | 4 |
| COC/C=C/C(=O)CBr | 0 |

C5H6F3NO4S

| isomer | ΔH relative to the lowest isomer listed (kJ/mol) |
| --- | --- |
| CS(=O)(=O)[C@H]1C(=O)N[C@H]1OC(F)(F)F | 17 |
| CS(=O)(=O)[C@H]1C(=O)N[C@@H]1OC(F)(F)F | 0 |

C11H23O2PS2

| isomer | ΔH relative to the lowest isomer listed (kJ/mol) |
| --- | --- |
| CS[C@H]1CC[C@@H](P(C)C)[C@H](SCCCO)O1 | 12 |
| CS[C@H]1CC[C@H](P(C)C)[C@H](SCCCO)O1 | 8 |
| CS[C@H]1CC[C@H](P(C)C)[C@@H](SCCCO)O1 | 0 |